## Enthalpies of isomers, calculated (isolated molecules, 298.15 K)

### C2H4N4OS (±0.4 kcal/mol)

isomer: enthalpy above the lowest of these (kcal/mol)
Nc1nnc(NO)s1: 0.0
ONCc1nnsn1: 6.1
NCSc1nnon1: 14.5
ONCc1nnns1: 18.2
CN(O)c1nnns1: 19.1

### C11H16N4O (±0.3 kcal/mol)

c1nc(N[C@H]2C[C@@H]3[C@H]4CN[C@H]4O[C@H]3C2)c[nH]1: 0.0
c1nc(N[C@H]2C[C@H]3[C@H]4CN[C@@H]4O[C@H]3C2)c[nH]1: 19.4
c1nc(N[C@H]2C[C@H]3[C@@H]4CN[C@H]4O[C@@H]3C2)c[nH]1: 31.3

### C5H6N4O4S (±0.2 kcal/mol)

O=C(O/C=N\O)n1cc(SCO)nn1: 0.0
O=C(O/C=N/O)n1cc(SCO)nn1: 1.4

### C10H17N (±0.2 kcal/mol)

C1C[C@H]2C[C@H]3CC[C@H]3C[C@H]2N1: 0.0
C1C[C@H]2C[C@H]3CC[C@H]3C[C@@H]2N1: 1.1
C1C[C@H]2C[C@H]3CC[C@@H]3C[C@H]2N1: 5.6
C1C[C@H]2C[C@H]3CC[C@@H]3C[C@@H]2N1: 6.1

### C13H14N2O2 (±0.7 kcal/mol)

N#C[C@H]1CC[C@H](C(=O)Nc2ccccc2O)C1: 0.0
COC(=O)c1ccc2ccc(N(C)C)nc2c1: 3.7
CC(=O)c1cccc([C@H](C)c2[nH]cnc2O)c1: 6.3
C[C@H](COC(=O)c1cc[nH]c1)c1ccncc1: 9.4
CN(C)C(=O)CCC(=O)c1ccc(C#N)cc1: 11.7
COc1ccc(-c2ccnc(CCO)n2)cc1: 19.2
C=C[C@H](OC(=O)CCC#N)c1ccc(N)cc1: 20.9
CO/C(CC(C)=O)=N/Cc1ccc(C#N)cc1: 28.5
COCc1ccnc(-c2ccc(OC)cc2)n1: 31.3
COC(CC#N)(Cc1ccc(C#N)cc1)OC: 35.6
CO/C(Cc1ccncc1)=N/Cc1ccco1: 44.8
CC(C)(C)c1ccc2ccc([N+](=O)[O-])cc2n1: 60.3

### C11H20O2S (±0.2 kcal/mol)

CS(=O)(=O)[C@H]1CC[C@@H]2CCCC[C@H]2C1: 0.0
CS(=O)(=O)[C@H]1CC[C@H]2CCCC[C@@H]2C1: 1.6
CS(=O)(=O)[C@H]1CC[C@H]2CCCC[C@H]2C1: 2.6
CS(=O)(=O)[C@H]1CC[C@@H]2CCCC[C@@H]2C1: 2.7

### C10H18O2S (±0.2 kcal/mol)

C[S@](=O)[C@H]1CC[C@@H](C(C)(C)C)C1=O: 0.0
C[S@](=O)[C@@H]1CC[C@H](C(C)(C)C)C1=O: 0.3
C[S@](=O)[C@@H]1CC[C@@H](C(C)(C)C)C1=O: 0.5
C[S@](=O)[C@H]1CC[C@H](C(C)(C)C)C1=O: 0.9

### C7H9ClOS (±0.2 kcal/mol)

C=C[C@H](CCl)S/C=C/C=O: 0.0
C=C[C@H](CCl)S/C=C\C=O: 0.3